**Conformers, calculated (isolated molecules, atoms numbered as in the SMILES, hydrogens last, machine-learned potential, ±0.4 kJ/mol)**

c1cc([C@H]2O[C@@H]2C2CCC2)ccn1

conformer: shape | ΔE (kJ/mol)
1: C2-C3-C4-O5 163°; O5-C6-C7-C8 -40° | 0.0
2: C2-C3-C4-O5 166°; O5-C6-C7-C8 -167° | 3.5
3: C2-C3-C4-O5 163°; O5-C6-C7-C8 -28° | 4.6
4: C2-C3-C4-O5 165°; O5-C6-C7-C8 -176° | 5.9
5: C2-C3-C4-O5 -16°; O5-C6-C7-C8 -152° | 6.0

COC(=O)[C@H]1[C@H](N)OC[C@]2(NC(C)=O)[C@@H](C(C)=O)CS[C@@]12SC

1: C1-O2-C3-O4 -7°; O2-C3-C5-C6 155°; C5-C6-N7-H29 177°; C9-C10-N11-C12 -141°; C10-N11-C12-C13 177°; C3 on C5 axial; N7 on C6 axial; N11 on C10 axial; C15 on C10 equatorial; S20 on C21 equatorial; S22 on C21 axial | 0.0
2: C1-O2-C3-O4 -3°; O2-C3-C5-C6 138°; C5-C6-N7-H29 -67°; C9-C10-N11-C12 -57°; C10-N11-C12-C13 -179°; hydrogen bond N11-H···O4 1.98 Å | 13.5
3: C1-O2-C3-O4 -3°; O2-C3-C5-C6 137°; C5-C6-N7-H29 174°; C9-C10-N11-C12 -56°; C10-N11-C12-C13 177°; hydrogen bond N11-H···O4 1.97 Å | 15.5
4: C1-O2-C3-O4 -2°; O2-C3-C5-C6 134°; C5-C6-N7-H29 175°; C9-C10-N11-C12 -61°; C10-N11-C12-C13 174°; hydrogen bond N11-H···O4 1.90 Å | 22.6
5: C1-O2-C3-O4 -5°; O2-C3-C5-C6 149°; C5-C6-N7-H29 -175°; C9-C10-N11-C12 -54°; C10-N11-C12-C13 -177°; hydrogen bond N11-H···O4 2.25 Å | 26.9

COC(=O)[C@H]1[C@H](N)OC[C@@]2(NC(C)=O)[C@H](C(C)=O)CS[C@]12SC

1: C1-O2-C3-O4 -4°; O2-C3-C5-C6 -30°; C5-C6-N7-H29 173°; C9-C10-N11-C12 53°; C10-N11-C12-C13 169°; C3 on C5 equatorial; N7 on C6 equatorial; N11 on C10 axial; C15 on C10 equatorial; S20 on C21 equatorial; S22 on C21 axial | 0.0
2: C1-O2-C3-O4 -1°; O2-C3-C5-C6 171°; C5-C6-N7-H29 81°; C9-C10-N11-C12 53°; C10-N11-C12-C13 172°; C3 on C5 equatorial; N7 on C6 equatorial; N11 on C10 axial; C15 on C10 equatorial; S20 on C21 equatorial; S22 on C21 axial | 2.1
3: C1-O2-C3-O4 1°; O2-C3-C5-C6 5°; C5-C6-N7-H29 72°; C9-C10-N11-C12 141°; C10-N11-C12-C13 -176°; C3 on C5 equatorial; N7 on C6 equatorial; N11 on C10 axial; C15 on C10 equatorial; S20 on C21 equatorial; S22 on C21 axial; hydrogen bond N11-H···O8 2.10 Å | 6.9
4: C1-O2-C3-O4 -2°; O2-C3-C5-C6 -10°; C5-C6-N7-H29 -155°; C9-C10-N11-C12 53°; C10-N11-C12-C13 172°; C3 on C5 equatorial; N7 on C6 equatorial; N11 on C10 axial; C15 on C10 equatorial; S20 on C21 equatorial; S22 on C21 axial | 10.0
5: C1-O2-C3-O4 -4°; O2-C3-C5-C6 158°; C5-C6-N7-H29 -72°; C9-C10-N11-C12 49°; C10-N11-C12-C13 176°; C3 on C5 equatorial; N7 on C6 equatorial; N11 on C10 axial; C15 on C10 equatorial; S20 on C21 equatorial; S22 on C21 axial | 13.3

COC(=O)[C@H]1[C@H](N)OC[C@@]2(NC(C)=O)[C@H](C(C)=O)CS[C@@]12SC

1: C1-O2-C3-O4 -2°; O2-C3-C5-C6 129°; C5-C6-N7-H29 -56°; C9-C10-N11-C12 -49°; C10-N11-C12-C13 177°; hydrogen bond N11-H···O18 1.86 Å | 0.0
2: C1-O2-C3-O4 -2°; O2-C3-C5-C6 -57°; C5-C6-N7-H29 -55°; C9-C10-N11-C12 -51°; C10-N11-C12-C13 -180°; hydrogen bond N11-H···O18 1.88 Å | 8.5
3: C1-O2-C3-O4 0°; O2-C3-C5-C6 -59°; C5-C6-N7-H29 179°; C9-C10-N11-C12 -58°; C10-N11-C12-C13 174°; C3 on C5 equatorial; N7 on C6 equatorial; N11 on C10 axial; C15 on C10 equatorial; S20 on C21 axial; S22 on C21 equatorial; hydrogen bond N11-H···O18 1.87 Å | 11.9
4: C1-O2-C3-O4 -4°; O2-C3-C5-C6 128°; C5-C6-N7-H29 140°; C9-C10-N11-C12 -51°; C10-N11-C12-C13 175°; hydrogen bond N11-H···O18 1.86 Å | 14.6
5: C1-O2-C3-O4 0°; O2-C3-C5-C6 -67°; C5-C6-N7-H29 147°; C9-C10-N11-C12 -55°; C10-N11-C12-C13 -177°; hydrogen bond N11-H···O18 1.87 Å | 20.2